**Bonds broken and formed (computed, gas phase, 298.15 K, bond dissociation enthalpies in kcal/mol, from a machine-learned potential, ±0.5 kcal/mol)**

CSCOS(C)(=O)=O + chloromethane, CCl → methane, C + CSCOS(=O)(=O)CCl; broken H-C in CSCOS(C)(=O)=O 104.6, C-Cl in chloromethane, CCl 83.6; formed H-C in methane, C 104.7, C-Cl in CSCOS(=O)(=O)CCl 81.5; ΔH 188.2 - 186.2 = 2.0 kcal/mol

CCCC=NCF + chloromethane, CCl → CC(C)CC=NCF + hydrogen chloride, Cl; broken C-H in CCCC=NCF 99.0, C-Cl in chloromethane, CCl 83.6; formed C-C in CC(C)CC=NCF 88.5, H-Cl in hydrogen chloride, Cl 103.0; ΔH 182.6 - 191.5 = -8.9 kcal/mol